Vibrations, calculated (isolated molecules, harmonic):

c1ccc2c(c1)CC[C@H](NCC1Cc3ccccc3C1)C2, C20H23N:

Frequencies (harmonic, cm-1): 13, 32, 36, 69, 80, 123, 141, 210, 218, 245, 268, 293, 315, 342, 362, 387, 409, 428, 439, 465, 486, 506, 513, 525, 547, 594, 600, 677, 706, 717, 722, 738, 753, 754, 774, 807, 817, 846, 857, 865, 878, 881, 909, 917, 933, 947, 958, 968, 979, 995, 995, 997, 1022, 1042, 1057, 1071, 1083, 1088, 1106, 1120, 1136, 1163, 1168, 1170, 1172, 1183, 1185, 1197, 1213, 1220, 1225, 1235, 1250, 1261, 1276, 1292, 1300, 1311, 1329, 1334, 1347, 1356, 1363, 1375, 1382, 1397, 1399, 1413, 1476, 1478, 1482, 1488, 1489, 1493, 1497, 1508, 1516, 1517, 1533, 1629, 1631, 1653, 1656, 2943, 2966, 3025, 3027, 3030, 3030, 3037, 3056, 3067, 3072, 3074, 3082, 3086, 3099, 3162, 3165, 3171, 3176, 3185, 3188, 3201, 3201, 3511
Zero-point energy: 10.469 eV
Entropy at 298.15 K (vibrations below 60 cm^-1 counted as 60): 548.2 J/(mol K)
Rotational constants (GHz): 0.498, 0.239, 0.187

c1ccc2c(c1)CC[C@H](SCc1cc[nH]c1)C2, C15H17NS:

Frequencies (harmonic, cm-1): 26, 30, 45, 71, 115, 134, 149, 215, 228, 264, 309, 324, 356, 369, 436, 464, 466, 468, 515, 580, 598, 625, 638, 694, 711, 714, 738, 746, 754, 784, 791, 837, 865, 874, 889, 904, 910, 918, 947, 969, 976, 997, 1024, 1058, 1078, 1081, 1088, 1131, 1134, 1154, 1159, 1166, 1174, 1207, 1211, 1220, 1253, 1262, 1277, 1293, 1301, 1317, 1325, 1335, 1374, 1380, 1387, 1427, 1474, 1478, 1480, 1483, 1489, 1496, 1528, 1531, 1612, 1628, 1654, 3012, 3014, 3030, 3040, 3053, 3070, 3077, 3089, 3102, 3163, 3166, 3188, 3204, 3250, 3258, 3274, 3694
Zero-point energy: 7.798 eV
Entropy at 298.15 K (vibrations below 60 cm^-1 counted as 60): 512.9 J/(mol K)
Rotational constants (GHz): 0.791, 0.238, 0.217